Conformers of C#C[C@@H]1CN(C(=O)O)CCO1, computed (isolated molecules, atoms numbered as in the SMILES, hydrogens last, ±0.004 eV)

conformer: shape, ΔE (eV)
1: C4-N5-C6-O7 -174°; N5-C6-O8-H16 179°, 0.000
2: C4-N5-C6-O7 -2°; N5-C6-O8-H16 179°, 0.000
3: C4-N5-C6-O7 7°; N5-C6-O8-H16 -179°, 0.004